Computed isomers (gas phase, 298.15 K, ±0.3 kcal/mol)

C7H14N5O4P:

isomer: enthalpy above the lowest of these (kcal/mol)
CP(C)[C@H](OC(=O)c1nn[nH]n1)[C@@H](CO)NO: 0.8
CP(C)[C@H](OC(=O)c1nn[nH]n1)[C@H](CO)NO: 0.0

C8H6N4O4S:

N#Cc1cc(S(=O)(=O)C/C=N/O)c(C=O)nn1: 0.4
N#Cc1cc(S(=O)(=O)C/C=N\O)c(C=O)nn1: 0.0

C15H25NO5Si:

CO[C@]1([Si](C)(C)C)CCOC[C@@H]1Cn1cccc1OC(=O)O: 0.5
CO[C@]1([Si](C)(C)C)CCOC[C@H]1Cn1cccc1OC(=O)O: 0.0